Reaction enthalpies from bond strengths (computed, isolated molecules, 298.15 K, bond dissociation enthalpies in kJ/mol, ±3 kJ/mol):

C#Cc1cc2ccc(OC(C)=O)cc2o1 + hydrogen sulfide, S -> methanethiol, CS + C#Cc1cc2ccc(OC=O)cc2o1: ΔH 50.8 kJ/mol
  broken: C-C in C#Cc1cc2ccc(OC(C)=O)cc2o1 393.2, S-H in hydrogen sulfide, S 380.5
  formed: C-S in methanethiol, CS 311.1, C-H in C#Cc1cc2ccc(OC=O)cc2o1 411.8